Isomers (computed, gas phase, 298.15 K, from a machine-learned potential, ±1.2 kJ/mol):

C13H27NS

isomer: relative enthalpy (kJ/mol)
C[C@@H]1CC[C@@H](CN(C)C)[C@H](C(C)(C)C)S1: 11
C[C@@H]1CC[C@@H](CN(C)C)[C@@H](C(C)(C)C)S1: 7
C[C@@H]1CC[C@H](CN(C)C)[C@@H](C(C)(C)C)S1: 1
C[C@@H]1CC[C@H](CN(C)C)[C@H](C(C)(C)C)S1: 0

C11H13BN6O4S

O=C(Nc1cn[nH]n1)Nc1occ2c1N[C@@H]1C[C@H](B(O)O)[C@@]21S: 122
O=C(Nc1cn[nH]n1)Nc1occ2c1N[C@@H]1C[C@@H](B(O)O)[C@]21S: 7
O=C(Nc1cn[nH]n1)Nc1occ2c1N[C@@H]1C[C@H](B(O)O)[C@]21S: 0